Computed positions (Å), relaxed molecules. Atoms in the order of the SMILES, hydrogens last

atom x y z
C1 1.180 -3.304 3.490
C2 1.112 -3.066 2.311
C3 1.002 -2.789 0.877
C4 -0.353 -3.167 0.344
C5 -1.226 -2.340 -0.250
C6 -1.045 -0.917 -0.487
C7 -1.984 -0.159 -1.069
C8 -1.876 1.318 -1.333
C9 -0.570 1.923 -0.901
C10 -0.399 2.393 0.401
C11 0.825 2.906 0.817
C12 1.898 2.954 -0.067
C13 1.738 2.489 -1.368
C14 0.512 1.976 -1.778
H15 1.243 -3.507 4.530
H16 1.770 -3.363 0.355
H17 1.219 -1.738 0.698
H18 -0.629 -4.206 0.472
H19 -2.168 -2.759 -0.586
H20 -0.121 -0.451 -0.171
H21 -2.912 -0.628 -1.382
H22 -2.027 1.496 -2.401
H23 -2.702 1.824 -0.825
H24 -1.230 2.352 1.093
H25 0.940 3.268 1.829
H26 2.848 3.355 0.254
H27 2.565 2.525 -2.062
H28 0.391 1.610 -2.790

Bonds of each atom but hydrogen, with their lengths:
C1: C2 1.205, H15 1.061
C2: C1 1.205, C3 1.465
C3: C2 1.465, C4 1.504, H16 1.092, H17 1.088
C4: C3 1.504, C5 1.341, H18 1.083
C5: C4 1.341, C6 1.454, H19 1.084
C6: C5 1.454, C7 1.340, H20 1.082
C7: C6 1.340, C8 1.504, H21 1.086
C8: C7 1.504, C9 1.503, H22 1.093, H23 1.094
C9: C8 1.503, C10 1.395, C14 1.394
C10: C9 1.395, C11 1.391, H24 1.082
C11: C10 1.391, C12 1.391, H25 1.081
C12: C11 1.391, C13 1.391, H26 1.080
C13: C12 1.391, C14 1.391, H27 1.080
C14: C9 1.394, C13 1.391, H28 1.083

Double bonds: C4=C5, C6=C7
Triple bond: C1#C2
Aromatic bonds: C9:C10, C9:C14, C10:C11, C11:C12, C12:C13, C13:C14

SMILES: C#CC/C=C\C=C\Cc1ccccc1

---

atom x y z
O1 1.222 1.917 0.487
C2 1.103 0.818 0.964
O3 2.006 0.278 1.798
C4 -0.079 -0.099 0.734
C5 -0.563 0.002 -0.721
C6 0.457 -0.529 -1.689
C7 0.562 -1.894 -1.941
C8 1.539 -2.353 -2.814
N9 2.406 -1.554 -3.443
C10 2.299 -0.247 -3.198
C11 1.357 0.309 -2.340
C12 -1.166 0.279 1.705
C13 -1.595 1.528 2.058
C14 -2.695 1.495 2.959
C15 -3.083 0.222 3.266
S16 -2.108 -0.938 2.470
H17 2.700 0.939 1.919
H18 0.248 -1.119 0.942
H19 -0.791 1.045 -0.935
H20 -1.487 -0.571 -0.802
H21 -0.114 -2.598 -1.470
H22 1.630 -3.411 -3.024
H23 3.005 0.391 -3.714
H24 1.329 1.378 -2.178
H25 -1.134 2.432 1.688
H26 -3.175 2.373 3.361
H27 -3.877 -0.095 3.918

Bonds of each atom but hydrogen, with their lengths:
O1: C2 1.204
C2: O1 1.204, O3 1.343, C4 1.514
O3: C2 1.343, H17 0.966
C4: C2 1.514, C5 1.537, C12 1.506, H18 1.091
C5: C4 1.537, C6 1.503, H19 1.089, H20 1.090
C6: C5 1.503, C7 1.392, C11 1.391
C7: C6 1.392, C8 1.388, H21 1.084
C8: C7 1.388, N9 1.336, H22 1.082
N9: C8 1.336, C10 1.334
C10: N9 1.334, C11 1.390, H23 1.082
C11: C6 1.391, C10 1.390, H24 1.082
C12: C4 1.506, C13 1.367, S16 1.719
C13: C12 1.367, C14 1.422, H25 1.080
C14: C13 1.422, C15 1.366, H26 1.078
C15: C14 1.366, S16 1.712, H27 1.075
S16: C12 1.719, C15 1.712

Double bond: O1=C2
Aromatic bonds: C6:C7, C6:C11, C7:C8, C8:N9, N9:C10, C10:C11, C12:C13, C12:S16, C13:C14, C14:C15, C15:S16

SMILES: O=C(O)[C@H](Cc1ccncc1)c1cccs1